**Calculated reaction enthalpies from bond strengths (gas phase, 298.15 K, bond dissociation enthalpies in kJ/mol, from a machine-learned potential, ±1.9 kJ/mol)**

Clc1ccncn1 + O → Oc1cc(Cl)ncn1 + [H][H]: ΔH 22.9 kJ/mol
  broken: C-H in Clc1ccncn1 450.4, O-H in O 496.4
  formed: C-O in Oc1cc(Cl)ncn1 488.5, H-H in [H][H] 435.4